Distorted molecules: calculated positions (bohr) and forces (hartree/bohr, ±0.00018); atoms in the order of the SMILES, hydrogens last

**C#CCc1ccc(Cl)cc1**

Energy above the relaxed shape: 0.0991 hartree

atom  x (bohr)  y (bohr)  z (bohr)  Fx (hartree/bohr)  Fy (hartree/bohr)  Fz (hartree/bohr)
C1    -1.319    4.602     4.475     -0.0136            0.0203             0.0928
C2    -1.754    4.013     2.344     0.0043             0.0037             -0.0254
C3    -1.721    3.132     -0.257    -0.0932            -0.0648            0.0858
C4    -0.359    0.746     -0.280    -0.0404            -0.0835            -0.0665
C5    2.061     0.502     -1.264    0.0700             -0.0074            0.0305
C6    3.380     -1.904    -1.298    -0.0937            0.0159             -0.0224
C7    1.736     -4.072    -1.317    0.1084             0.0018             0.0044
Cl8   3.276     -7.013    -1.792    -0.0071            0.0074             0.0015
C9    -0.622    -4.023    -0.571    -0.0336            0.1450             -0.0173
C10   -1.940    -1.563    -0.534    0.0597             -0.0019            0.0637
H11   -1.546    5.068     6.615     0.0114             -0.0111            -0.0577
H12   -0.936    4.272     -1.390    0.0592             0.0964             -0.0840
H13   -3.751    2.871     -0.885    0.0235             0.0011             0.0051
H14   3.407     2.170     -1.483    -0.0260            -0.0178            0.0028
H15   5.212     -2.025    -1.982    0.0318             -0.0032            -0.0068
H16   -1.729    -5.442    -0.412    -0.0664            -0.1033            0.0099
H17   -3.801    -1.546    0.410     0.0059             0.0016             -0.0163

**CCc1cccc(CC#N)c1**

Energy above the relaxed shape: 0.2794 hartree

atom  x (bohr)  y (bohr)  z (bohr)  Fx (hartree/bohr)  Fy (hartree/bohr)  Fz (hartree/bohr)
C1    2.003     3.761     4.670     0.0831             -0.0677            -0.3305
C2    -0.147    2.569     3.885     -0.1372            -0.0808            0.0949
C3    -0.180    1.377     1.435     -0.0426            -0.0323            -0.0687
C4    -1.361    2.814     -0.568    0.0035             0.0742             0.0414
C5    -1.844    1.964     -2.819    0.0283             -0.0885            -0.1593
C6    -0.837    -0.907    -3.634    -0.0680            0.1767             0.0937
C7    -0.172    -2.104    -1.667    0.0540             -0.1274            0.0283
C8    0.733     -5.025    -1.875    0.1053             0.0666             -0.0561
C9    0.876     -5.869    -4.590    -0.0706            -0.0272            -0.1009
N10   0.151     -6.402    -6.763    0.0529             0.0313             0.1267
C11   0.127     -1.189    0.713     0.0003             0.0413             0.0951
H12   2.501     5.383     2.703     -0.0157            -0.0316            0.0583
H13   2.253     4.595     6.031     0.0345             0.1542             0.2636
H14   3.651     2.640     4.084     0.0001             -0.0037            0.0171
H15   -1.967    3.641     4.479     0.0267             -0.0058            -0.0301
H16   -0.733    0.879     5.497     0.0241             0.0299             -0.0386
H17   -1.916    4.919     -0.417    0.0132             -0.0342            0.0137
H18   -2.286    2.984     -4.846    0.0013             -0.0138            0.0675
H19   -0.760    -1.195    -5.393    0.0013             -0.0357            -0.1329
H20   -0.225    -6.154    -0.754    -0.0609            -0.0575            0.0449
H21   2.817     -5.376    -1.074    -0.0400            0.0195             -0.0163
H22   0.407     -2.582    2.262     0.0065             0.0123             -0.0118